Reaction thermochemistry (calculated, isolated molecules, 298.15 K, ±0.03 eV)

reaction	type	heat of reaction (eV)
CC(C)COC(=O)CC1CC1 + methane, C ⇌ CC(=O)OCC(C)C + methylcyclopropane, CC1CC1	exchange of groups with methane	0.100
CC(C)COC(=O)CC1CC1 + methane, C ⇌ CC(C)COC=O + ethylcyclopropane, CCC1CC1	exchange of groups with methane	0.398
C=CCOC(=O)C(N)C=C + 1,3-butadiene, C=CC=C ⇌ C=CCOC(=O)C(N)C1CC=CCC1	Diels-Alder reaction with 1,3-butadiene	-1.754
C=CCOC(=O)C(N)C=C + hydrogen, [H][H] ⇌ C=CC(N)C(=O)OCCC	hydrogenation of the C=C bond	-1.376
O=[N+]([O-])COc1cccc(F)c1 + 3 hydrogen, [H][H] ⇌ NCOc1cccc(F)c1 + 2 water, O	reduction of the nitro group with hydrogen	-4.814
O=[N+]([O-])COc1cccc(F)c1 + chlorine, ClCl ⇌ O=[N+]([O-])C(Cl)Oc1cccc(F)c1 + hydrogen chloride, Cl	chlorination of a saturated carbon	-1.037
COC(=O)c1oc([N+](=O)[O-])cc1C(C)(C)C + chlorine, ClCl ⇌ COC(=O)c1oc([N+](=O)[O-])cc1C(C)(C)CCl + hydrogen chloride, Cl	chlorination of a saturated carbon	-1.255
COC(=O)c1oc([N+](=O)[O-])cc1C(C)(C)C + chlorine, ClCl ⇌ COC(=O)c1oc([N+](=O)[O-])c(Cl)c1C(C)(C)C + hydrogen chloride, Cl	chlorination of the aromatic ring	-0.780
C1COC23CCCNCCC2CCCC3C1 + chlorine, ClCl ⇌ ClC1CCC23OCCCC2CCCC3CCN1 + hydrogen chloride, Cl	chlorination of a saturated carbon	-1.508
C1COC23CCCNCCC2CCCC3C1 + chlorine, ClCl ⇌ ClC1CC2CCCC3CCCOC32CCCN1 + hydrogen chloride, Cl	chlorination of a saturated carbon	-1.393
CC(=O)OCOCCF + chlorine, ClCl ⇌ CC(=O)OCOC(Cl)CF + hydrogen chloride, Cl	chlorination of a saturated carbon	-1.357
CC(=O)OCOCCF + methane, C ⇌ ethane, CC + O=COCOCCF	exchange of groups with methane	0.436